Computed conformers (gas phase, atoms numbered as in the SMILES, hydrogens last, machine-learned potential, ±0.004 eV)

CC[C@H](C=O)C[Si](C)(C)C:

| conformer | shape | energy above the lowest (eV) |
| --- | --- | --- |
| 1 | C1-C2-C3-C4 -63°; C2-C3-C4-O5 120°; C2-C3-C6-Si7 -172°; C3-C6-Si7-C8 169° | 0.000 |
| 2 | C1-C2-C3-C4 -165°; C2-C3-C4-O5 -116°; C2-C3-C6-Si7 -156°; C3-C6-Si7-C8 72° | 0.009 |
| 3 | C1-C2-C3-C4 66°; C2-C3-C4-O5 -117°; C2-C3-C6-Si7 -155°; C3-C6-Si7-C8 -50° | 0.009 |
| 4 | C1-C2-C3-C4 72°; C2-C3-C4-O5 5°; C2-C3-C6-Si7 -63°; C3-C6-Si7-C8 -43° | 0.016 |
| 5 | C1-C2-C3-C4 -168°; C2-C3-C4-O5 -139°; C2-C3-C6-Si7 52°; C3-C6-Si7-C8 -82° | 0.025 |

C=CNC(=O)NCC#N:

| conformer | shape | energy above the lowest (eV) |
| --- | --- | --- |
| 1 | C1-C2-N3-C4 175°; C2-N3-C4-O5 1°; N3-C4-N6-C7 -169°; C4-N6-C7-C8 84° | 0.000 |
| 2 | C1-C2-N3-C4 -174°; C2-N3-C4-O5 0°; N3-C4-N6-C7 172°; C4-N6-C7-C8 176° | 0.017 |
| 3 | C1-C2-N3-C4 -171°; C2-N3-C4-O5 -169°; N3-C4-N6-C7 172°; C4-N6-C7-C8 -84° | 0.050 |
| 4 | C1-C2-N3-C4 24°; C2-N3-C4-O5 -174°; N3-C4-N6-C7 167°; C4-N6-C7-C8 -81° | 0.086 |
| 5 | C1-C2-N3-C4 2°; C2-N3-C4-O5 1°; N3-C4-N6-C7 169°; C4-N6-C7-C8 -81° | 0.097 |

c1ccc(-c2ccc3cc(C4CC4)oc3c2)cc1:

| conformer | shape | energy above the lowest (eV) |
| --- | --- | --- |
| 1 | C3-C4-C5-C6 143°; C9-C10-C11-C12 -144° | 0.000 |
| 2 | C3-C4-C5-C6 -38°; C9-C10-C11-C12 -20° | 0.036 |
| 3 | C3-C4-C5-C6 -143°; C9-C10-C11-C12 -21° | 0.037 |
| 4 | C3-C4-C5-C6 -38°; C9-C10-C11-C12 28° | 0.065 |

CCO/C(=N\O)c1nnc(O)o1:

| conformer | shape | energy above the lowest (eV) |
| --- | --- | --- |
| 1 | C1-C2-O3-C4 -162°; C2-O3-C4-N5 146°; C4-N5-O6-H18 180°; O3-C4-C7-N8 -11°; N9-C10-O11-H19 0° | 0.000 |
| 2 | C1-C2-O3-C4 -150°; C2-O3-C4-N5 -46°; C4-N5-O6-H18 -179°; O3-C4-C7-N8 -15°; N9-C10-O11-H19 0° | 0.003 |
| 3 | C1-C2-O3-C4 -49°; C2-O3-C4-N5 -47°; C4-N5-O6-H18 -179°; O3-C4-C7-N8 -15°; N9-C10-O11-H19 0° | 0.004 |
| 4 | C1-C2-O3-C4 -129°; C2-O3-C4-N5 -133°; C4-N5-O6-H18 180°; O3-C4-C7-N8 4°; N9-C10-O11-H19 0° | 0.017 |
| 5 | C1-C2-O3-C4 -135°; C2-O3-C4-N5 61°; C4-N5-O6-H18 178°; O3-C4-C7-N8 14°; N9-C10-O11-H19 0° | 0.028 |

CCCC(=O)/C=C/S:

| conformer | shape | energy above the lowest (eV) |
| --- | --- | --- |
| 1 | C1-C2-C3-C4 -71°; C2-C3-C4-O5 -10°; C3-C4-C6-C7 178°; C6-C7-S8-H18 0° | 0.000 |
| 2 | C1-C2-C3-C4 -180°; C2-C3-C4-O5 0°; C3-C4-C6-C7 180°; C6-C7-S8-H18 0° | 0.000 |
| 3 | C1-C2-C3-C4 71°; C2-C3-C4-O5 10°; C3-C4-C6-C7 -179°; C6-C7-S8-H18 -179° | 0.006 |
| 4 | C1-C2-C3-C4 179°; C2-C3-C4-O5 0°; C3-C4-C6-C7 -179°; C6-C7-S8-H18 179° | 0.006 |
| 5 | C1-C2-C3-C4 180°; C2-C3-C4-O5 0°; C3-C4-C6-C7 0°; C6-C7-S8-H18 0° | 0.013 |

CC(=O)NC/C=C/c1cccc([N+](=O)[O-])c1:

| conformer | shape | energy above the lowest (eV) |
| --- | --- | --- |
| 1 | C1-C2-N4-C5 176°; C2-N4-C5-C6 -78°; N4-C5-C6-C7 -122°; C6-C7-C8-C9 14°; C11-C12-N13-O14 179° | 0.000 |
| 2 | C1-C2-N4-C5 178°; C2-N4-C5-C6 -78°; N4-C5-C6-C7 -122°; C6-C7-C8-C9 -8°; C11-C12-N13-O14 1° | 0.003 |
| 3 | C1-C2-N4-C5 175°; C2-N4-C5-C6 -82°; N4-C5-C6-C7 -120°; C6-C7-C8-C9 -175°; C11-C12-N13-O14 1° | 0.015 |
| 4 | C1-C2-N4-C5 178°; C2-N4-C5-C6 124°; N4-C5-C6-C7 121°; C6-C7-C8-C9 -172°; C11-C12-N13-O14 -177° | 0.019 |
| 5 | C1-C2-N4-C5 -178°; C2-N4-C5-C6 -130°; N4-C5-C6-C7 -121°; C6-C7-C8-C9 -171°; C11-C12-N13-O14 2° | 0.021 |